**Heats of reaction, calculated (gas phase, 298.15 K, from a machine-learned potential, ±2 kJ/mol)**

reaction: type | reaction enthalpy (kJ/mol)
C=COC(=O)CC1CO1 + water, O → C=COC(=O)CC(O)CO: opening of the epoxide with water | -107.8
C=COC(=O)CCC + water, O → CCCC(=O)OCCO: addition of water to the C=C bond | -38.2
C=COC(=O)CCC(=O)O + water, O → CC(O)OC(=O)CCC(=O)O: addition of water to the C=C bond | -84.2
C=COC(=O)CCC(C)=O + water, O → vinyl alcohol, C=CO + CC(=O)CCC(=O)O: hydrolysis of the C(=O)-O bond | 0.0
C=COC(=O)CCN + hydrogen bromide, Br → NCCC(=O)OCCBr: addition of hydrogen bromide to the C=C bond | -64.8
C=COC(=O)CCO + hydrogen bromide, Br → O=C(CCO)OCCBr: addition of hydrogen bromide to the C=C bond | -65.3
C=COC(=O)CCl + methane, C → vinyl acetate, C=COC(C)=O + chloromethane, CCl: exchange of groups with methane | -6.6
C=COC(=O)CN + 1,3-butadiene, C=CC=C → NCC(=O)OC1CC=CCC1: Diels-Alder reaction with 1,3-butadiene | -174.9
C=COC(=O)COC + bromine, BrBr → COCC(=O)OC(Br)CBr: addition of bromine to the C=C bond | -108.7
C=COC(=O)COc1ccccc1 + water, O → O=C(COc1ccccc1)OCCO: addition of water to the C=C bond | -46.9
C=COC(=O)CS + hydrogen bromide, Br → O=C(CS)OCCBr: addition of hydrogen bromide to the C=C bond | -67.4
C=COC(=O)CSC + hydrogen, [H][H] → CCOC(=O)CSC: hydrogenation of the C=C bond | -130.1